Calculated isomers (isolated molecules, 298.15 K):

C10H14O (±0.2 kcal/mol)

| isomer | enthalpy above the lowest of these (kcal/mol) |
| --- | --- |
| C=CC/C=C\[C@@H](C=O)C(=C)C | 0.4 |
| C=CC/C=C/[C@@H](C=O)C(=C)C | 0.0 |

C14H19N5O4S (±1 kcal/mol)

| isomer | enthalpy above the lowest of these (kcal/mol) |
| --- | --- |
| CC(=O)[C@@]1(S)CCN[C@@H](C(N)=O)[C@H]1OC(=O)c1cnc(N)c(N)c1 | 0.0 |
| CCc1ccc(C(C)(C)C)c([N+](=O)[O-])c1S(=O)(=O)Nc1nnc[nH]1 | 116.0 |

C10H14O (±0.2 kcal/mol)

| isomer | enthalpy above the lowest of these (kcal/mol) |
| --- | --- |
| C#C[C@@H]1CC[C@@H]2CCO[C@H]2C1 | 7.7 |
| C#C[C@@H]1CC[C@@H]2CCO[C@@H]2C1 | 2.0 |
| C#C[C@@H]1CC[C@H]2CCO[C@@H]2C1 | 2.1 |
| C#C[C@@H]1CC[C@H]2CCO[C@H]2C1 | 0.0 |

C8H14OS (±0.2 kcal/mol)

| isomer | enthalpy above the lowest of these (kcal/mol) |
| --- | --- |
| CCCC(=O)/C=C\CSC | 1.3 |
| CCCC(=O)/C=C/CSC | 0.0 |

C5H8N2O4 (±0.2 kcal/mol)

| isomer | enthalpy above the lowest of these (kcal/mol) |
| --- | --- |
| CC(=O)NCO/C=C/[N+](=O)[O-] | 0.0 |
| CC(=O)NCO/C=C\[N+](=O)[O-] | 2.7 |

C8H11F (±0.4 kcal/mol)

| isomer | enthalpy above the lowest of these (kcal/mol) |
| --- | --- |
| F/C=C\C=C\C1CCC1 | 23.1 |
| F[C@@H]1C[C@@H]1/C=C\C1CC1 | 37.3 |
| C=C(C)/C=C/[C@@H]1C[C@@H]1F | 24.0 |
| CC#CC[C@@H](F)C1CC1 | 34.5 |
| CC#C[C@@H](F)CC1CC1 | 38.0 |
| C[C@H]1C=C[C@@H](CF)C=C1 | 0.0 |

C12H17N (±0.2 kcal/mol)

| isomer | enthalpy above the lowest of these (kcal/mol) |
| --- | --- |
| CN(C)/C=C/CCc1ccccc1 | 0.0 |
| CN(C)/C=C\CCc1ccccc1 | 3.9 |

C3H3BrO4 (±0.4 kcal/mol)

| isomer | enthalpy above the lowest of these (kcal/mol) |
| --- | --- |
| O=C(O)C(Br)C(=O)O | 0.0 |
| O=C(O)CC(=O)OBr | 29.8 |